Bond strengths (calculated, isolated molecules, 298.15 K, some bonds left out, ±0.5 kcal/mol)

CN1CCOC(O)C1

bond: radicals formed; bond dissociation enthalpy (kcal/mol)
O-H: CN1CCOC([O])C1 + [H]; 104.9
C-O: CN1C[CH]OCC1 + [OH]; 100.5
C-H: CN1C[CH]OC(O)C1 + [H]; 96.6
C-H: CN1CCO[C](O)C1 + [H]; 95.8
C-H: [CH2]N1CCOC(O)C1 + [H]; 94.3
C-H: CN1[CH]COC(O)C1 + [H]; 94.3
C-H: CN1[CH]C(O)OCC1 + [H]; 93.7
C-N: [CH3] + OC1C[N]CCO1; 81.8

CN1CCOC(S(C)(=O)=O)C1

C-H: [CH2]S(=O)(=O)C1CN(C)CCO1 + [H]; 104.8
C-H: CN1C[CH]OC(S(C)(=O)=O)C1 + [H]; 97.9
C-H: CN1CCO[C](S(C)(=O)=O)C1 + [H]; 95.1
C-H: [CH2]N1CCOC(S(C)(=O)=O)C1 + [H]; 94.0
C-H: CN1[CH]COC(S(C)(=O)=O)C1 + [H]; 93.4
C-N: [CH3] + CS(=O)(=O)C1C[N]CCO1; 81.2
C-S: CN1CCOC([S](=O)=O)C1 + [CH3]; 69.0
C-S: CN1C[CH]OCC1 + C[S](=O)=O; 67.6

CN1CCOCC1

C-H: CN1C[CH]OCC1 + [H]; 97.1
C-H: [CH2]N1CCOCC1 + [H]; 93.2
C-H: CN1[CH]COCC1 + [H]; 93.1
C-N: [CH3] + C1COCC[N]1; 80.3

COC(=O)C1CN(C(=O)OC)CCO1

C-H: [CH2]OC(=O)C1CN(C(=O)OC)CCO1 + [H]; 99.6
C-O: C[O] + COC(=O)N1CCOC([C]=O)C1; 99.6
C-H: [CH2]OC(=O)N1CCOC(C(=O)OC)C1 + [H]; 99.3
C-O: COC(=O)C1CN([C]=O)CCO1 + C[O]; 98.4
C-H: COC(=O)C1CN(C(=O)OC)C[CH]O1 + [H]; 96.5
C-N: COC(=O)C1C[N]CCO1 + CO[C]=O; 96.3
C-H: COC(=O)C1CN(C(=O)OC)[CH]CO1 + [H]; 94.6
C-H: COC(=O)C1[CH]N(C(=O)OC)CCO1 + [H]; 94.6
C-C: CO[C]=O + COC(=O)N1C[CH]OCC1; 88.0
C-O: [CH3] + COC(=O)N1CCOC(C([O])=O)C1; 87.8
C-H: COC(=O)[C]1CN(C(=O)OC)CCO1 + [H]; 87.6
C-O: COC(=O)C1CN(C([O])=O)CCO1 + [CH3]; 85.4

COC(=O)C1CN(C(N)=O)CCO1

N-H: COC(=O)C1CN(C([NH])=O)CCO1 + [H]; 107.5
C-H: [CH2]OC(=O)C1CN(C(N)=O)CCO1 + [H]; 100.5
C-O: C[O] + NC(=O)N1CCOC([C]=O)C1; 99.3
C-H: COC(=O)C1CN(C(N)=O)C[CH]O1 + [H]; 97.3
C-N: COC(=O)C1CN([C]=O)CCO1 + [NH2]; 96.2
C-H: COC(=O)C1CN(C(N)=O)[CH]CO1 + [H]; 94.8
C-H: COC(=O)C1[CH]N(C(N)=O)CCO1 + [H]; 93.7
C-N: COC(=O)C1C[N]CCO1 + N[C]=O; 89.3
C-C: CO[C]=O + NC(=O)N1C[CH]OCC1; 88.9
C-H: COC(=O)[C]1CN(C(N)=O)CCO1 + [H]; 87.8
C-O: [CH3] + NC(=O)N1CCOC(C([O])=O)C1; 87.8

COC(=O)C1CN(C=O)CCO1

C-H: [CH2]OC(=O)C1CN(C=O)CCO1 + [H]; 100.5
C-O: C[O] + O=[C]C1CN(C=O)CCO1; 100.1
C-H: COC(=O)C1CN(C=O)C[CH]O1 + [H]; 98.9
C-H: COC(=O)C1CN([C]=O)CCO1 + [H]; 95.4
C-H: COC(=O)C1[CH]N(C=O)CCO1 + [H]; 95.4
C-H: COC(=O)C1CN(C=O)[CH]CO1 + [H]; 95.4
C-N: COC(=O)C1C[N]CCO1 + [CH]=O; 94.2
C-O: [CH3] + [O]C(=O)C1CN(C=O)CCO1; 89.1
C-C: CO[C]=O + O=CN1C[CH]OCC1; 89.0
C-H: COC(=O)[C]1CN(C=O)CCO1 + [H]; 88.7

COC(=O)C1CN(CN)CCO1

N-H: COC(=O)C1CN(C[NH])CCO1 + [H]; 101.4
C-H: [CH2]OC(=O)C1CN(CN)CCO1 + [H]; 99.6
C-O: C[O] + NCN1CCOC([C]=O)C1; 99.4
C-H: COC(=O)C1CN(CN)C[CH]O1 + [H]; 97.9
C-H: COC(=O)C1CN(CN)[CH]CO1 + [H]; 94.0
C-H: COC(=O)C1[CH]N(CN)CCO1 + [H]; 93.1
C-H: COC(=O)C1CN([CH]N)CCO1 + [H]; 92.6
C-C: CO[C]=O + NCN1C[CH]OCC1; 88.9
C-O: [CH3] + NCN1CCOC(C([O])=O)C1; 87.7
C-N: [CH2]N1CCOC(C(=O)OC)C1 + [NH2]; 81.4
C-N: COC(=O)C1C[N]CCO1 + [CH2]N; 77.3

COC(=O)C1CN(CO)CCO1

O-H: COC(=O)C1CN(C[O])CCO1 + [H]; 105.2
C-H: [CH2]OC(=O)C1CN(CO)CCO1 + [H]; 100.6
C-O: C[O] + O=[C]C1CN(CO)CCO1; 99.3
C-H: COC(=O)C1CN(CO)C[CH]O1 + [H]; 98.6
C-H: COC(=O)C1[CH]N(CO)CCO1 + [H]; 95.2
C-H: COC(=O)C1CN([CH]O)CCO1 + [H]; 94.8
C-H: COC(=O)C1CN(CO)[CH]CO1 + [H]; 94.7
C-O: [CH2]N1CCOC(C(=O)OC)C1 + [OH]; 91.0
C-C: CO[C]=O + OCN1C[CH]OCC1; 88.8
C-O: [CH3] + [O]C(=O)C1CN(CO)CCO1; 88.6
C-N: COC(=O)C1C[N]CCO1 + [CH2]O; 82.7